Relaxed molecules: computed positions (Å); atoms in the order of the SMILES, hydrogens last

C1: at (-1.13, 2.65, -0.91)
C2: at (0.05, 2.40, -0.34)
C3: at (1.01, 1.38, -0.84)
S4: at (1.29, 0.04, 0.36)
C5: at (-0.31, -0.65, 0.42)
C6: at (-0.56, -1.93, 0.72)
C7: at (0.48, -2.96, 1.00)
F8: at (0.09, -4.16, 0.42)
H9: at (-1.80, 3.40, -0.51)
H10: at (-1.44, 2.13, -1.80)
H11: at (0.34, 2.93, 0.56)
H12: at (2.00, 1.81, -0.99)
H13: at (0.68, 0.95, -1.79)
H14: at (-1.12, 0.05, 0.26)
H15: at (-1.59, -2.25, 0.81)
H16: at (0.59, -3.14, 2.06)
H17: at (1.44, -2.67, 0.57)

SMILES: C=CCS/C=C\CF


O1: at (2.31, -0.11, 0.07)
C2: at (1.17, 0.71, -0.02)
C3: at (0.92, 1.46, 1.28)
Cl4: at (2.32, 2.50, 1.66)
C5: at (-0.03, -0.15, -0.33)
C6: at (-1.19, 0.43, -0.85)
C7: at (-2.29, -0.38, -1.08)
N8: at (-2.32, -1.69, -0.82)
C9: at (-1.20, -2.23, -0.33)
C10: at (-0.04, -1.51, -0.06)
H11: at (3.04, 0.44, 0.37)
H12: at (1.29, 1.45, -0.82)
H13: at (0.80, 0.76, 2.10)
H14: at (0.04, 2.10, 1.20)
H15: at (-1.23, 1.48, -1.09)
H16: at (-3.20, 0.04, -1.48)
H17: at (-1.23, -3.29, -0.13)
H18: at (0.84, -2.00, 0.33)

SMILES: O[C@H](CCl)c1ccncc1